# Computed isomers of C6H12BrN (gas phase, 298.15 K, machine-learned potential, ±0.016 eV)

| isomer | enthalpy above the lowest of these (eV) |
| --- | --- |
| CCN1CCC[C@H]1Br | 0.336 |
| N[C@H]1CCC[C@@H](Br)C1 | 0.000 |